Computed reaction energies (gas phase, 298.15 K, ±3 kJ/mol):

| reaction | type | heat of reaction (kJ/mol) | Gibbs energy of reaction (kJ/mol) |
| --- | --- | --- | --- |
| CC#CCC(Cl)OC=O + Cl → CC#CCCOC=O + ClCl | reverse of the chlorination of a saturated carbon | 124 | 121 |